Computed enthalpies of isomers (gas phase, 298.15 K)

**C5H8ClNO2 (±0.19 kcal/mol)**

| isomer | ΔH relative to the lowest isomer listed (kcal/mol) |
| --- | --- |
| NC[C@H](O)/C=C/C(=O)Cl | 0.0 |
| NC[C@H](O)/C=C\C(=O)Cl | 1.0 |

**C14H24N2O2 (±0.3 kcal/mol)**

| isomer | ΔH relative to the lowest isomer listed (kcal/mol) |
| --- | --- |
| C1C[C@H]2CCO[C@@]2(CO[C@@H]2C[C@H]3CCN[C@H]3N2)C1 | 0.0 |
| C1C[C@H]2CCO[C@@]2(CO[C@H]2C[C@H]3CCN[C@H]3N2)C1 | 2.9 |
| C1C[C@H]2CCO[C@@]2(CO[C@H]2C[C@@H]3CCN[C@H]3N2)C1 | 14.3 |
| C1C[C@H]2CCO[C@]2(CO[C@@H]2C[C@H]3CCN[C@@H]3N2)C1 | 29.6 |

**C14H18N6O3 (±1 kcal/mol)**

| isomer | ΔH relative to the lowest isomer listed (kcal/mol) |
| --- | --- |
| C[C@H](CCc1cc[nH]n1)c1nc(COC(N)=O)cnc1C(N)=O | 0.0 |
| NNc1noc(C(=O)OC2CCCCC2)c1/C=C/c1nnc[nH]1 | 82.6 |
| CCO[C@H]1C[C@@H]([C@H](C)c2ccnc(CC(=O)c3nnno3)n2)N1 | 98.4 |
| O=[N+]([O-])c1cc(/C(=N/O)NCc2cc3c([nH]2)CCCCC3)[nH]n1 | 128.3 |